## Geometry and vibrations (calculated, gas phase, Å, at the energy minimum)

### OCc1cncc(Br)c1, C6H6BrNO

Harmonic vibrations (cm^-1): 38, 120, 165, 204, 296, 317, 326, 397, 447, 504, 622, 682, 722, 873, 909, 947, 966, 991, 1038, 1070, 1117, 1173, 1205, 1249, 1258, 1335, 1376, 1420, 1456, 1471, 1514, 1602, 1630, 3032, 3100, 3165, 3189, 3204, 3832
Zero-point energy: 293 kJ/mol
Entropy at 298.15 K (vibrations below 60 cm^-1 counted as 60): 388.9 J/(mol K)
Rotational constants (GHz): 2.120, 0.611, 0.484

15
OCc1cncc(Br)c1
Br 2.3092 -2.7380 0.8113
C -0.4121 0.2053 -0.2112
C 0.4678 1.2017 -0.6172
H 3.3819 -0.1871 -0.2124
C -1.9013 0.4185 -0.2270
H 0.0851 2.1581 -0.9532
H -2.1444 0.6107 1.6919
H -2.1196 1.4557 -0.4934
H -0.5177 -1.8024 0.5681
H -2.3647 -0.2205 -0.9770
C 2.3049 -0.0874 -0.2081
N 1.7982 1.0700 -0.6239
C 0.1259 -1.0037 0.2270
C 1.5013 -1.1394 0.2255
O -2.5145 0.0585 0.9996

### C=C(C)CNC(=O)CCC(C)=O, C9H15NO2

Harmonic vibrations (cm^-1): 30, 36, 47, 65, 74, 94, 126, 180, 211, 263, 301, 310, 317, 402, 410, 454, 464, 473, 545, 616, 627, 673, 714, 779, 830, 856, 904, 940, 949, 972, 996, 1016, 1026, 1045, 1072, 1092, 1132, 1190, 1214, 1257, 1260, 1280, 1302, 1380, 1396, 1409, 1415, 1419, 1446, 1454, 1465, 1472, 1474, 1486, 1490, 1502, 1564, 1713, 1746, 1771, 3026, 3034, 3043, 3046, 3060, 3084, 3094, 3099, 3113, 3116, 3131, 3148, 3164, 3239, 3646
Zero-point energy: 605 kJ/mol
Entropy at 298.15 K (vibrations below 60 cm^-1 counted as 60): 498.2 J/(mol K)
Rotational constants (GHz): 1.589, 0.513, 0.442

27
C=C(C)CNC(=O)CCC(C)=O
H -0.6978 1.5240 2.7310
H -1.3379 -0.0084 2.1354
H -0.7781 -0.2009 -4.5423
H 2.5655 -2.0230 3.3548
C -0.7893 -0.9623 -2.0352
H -0.1326 2.0861 -1.5897
O 0.9751 1.4877 0.4217
H -1.8212 1.1811 -4.1841
C 0.7329 -0.0791 2.7277
C -0.9026 0.2964 -2.4575
H 3.1384 -1.4015 1.8152
C -0.8941 0.6746 -3.9081
H -0.7674 -1.2193 -0.9853
H 1.6166 0.5575 2.6804
N -1.1928 1.1271 -0.1289
C 1.0292 -1.3740 2.0034
H 0.5672 -0.3201 3.7809
H -1.8729 2.0902 -1.8357
O 0.2310 -1.8653 1.2335
H -0.0768 1.3661 -4.1216
C -0.4628 0.6400 2.1367
C -0.1433 1.1092 0.7294
C -1.0299 1.4705 -1.5205
H -2.0247 0.6355 0.1447
H 2.3942 -3.0143 1.8778
H -0.6889 -1.7695 -2.7476
C 2.3629 -2.0085 2.2842

### NS(=O)(=O)/C(F)=C/[C@@H](Sc1ccccc1)c1cccnn1, C13H12FN3O2S2

Harmonic vibrations (cm^-1): 19, 30, 32, 45, 52, 68, 78, 91, 101, 184, 192, 206, 222, 260, 263, 292, 322, 371, 387, 407, 410, 424, 460, 480, 501, 507, 519, 577, 602, 622, 633, 641, 672, 705, 715, 728, 766, 770, 812, 832, 863, 876, 891, 905, 940, 960, 994, 1011, 1012, 1016, 1033, 1043, 1065, 1080, 1092, 1097, 1110, 1118, 1130, 1167, 1174, 1195, 1197, 1209, 1223, 1253, 1296, 1305, 1344, 1375, 1435, 1444, 1471, 1472, 1512, 1591, 1602, 1619, 1626, 1629, 1724, 3097, 3182, 3189, 3191, 3197, 3198, 3204, 3210, 3215, 3235, 3510, 3633
Zero-point energy: 629 kJ/mol
Entropy at 298.15 K (vibrations below 60 cm^-1 counted as 60): 605.0 J/(mol K)
Rotational constants (GHz): 0.399, 0.196, 0.152

33
NS(=O)(=O)/C(F)=C/[C@@H](Sc1ccccc1)c1cccnn1
F 1.8312 -1.3763 0.0709
H 0.1402 0.7875 -1.7684
C 0.9840 2.5951 2.4045
C -0.0355 2.1436 1.5713
H -0.5558 -1.6905 -0.0467
C 1.5962 1.7182 3.2957
H -4.4355 -3.3036 -2.2660
O 2.4976 1.7445 -1.8550
S 2.9660 0.6117 -1.1381
C 1.5364 -0.3453 -0.7399
N 3.5044 1.1272 0.3078
C -1.8923 -1.1889 -1.6296
S -1.7888 0.2830 0.5999
H -2.7422 -2.7912 -0.4600
O 3.9555 -0.2726 -1.6457
H 2.8316 1.6892 0.8144
H -4.3596 -1.8753 -4.3313
C -2.7865 -2.2349 -1.3860
C -3.7087 -2.5113 -2.3674
N -1.9067 -0.4663 -2.7460
H 2.3888 2.0690 3.9416
H -0.5045 2.8114 0.8627
N -2.7988 -0.7324 -3.6986
H 3.9062 0.3853 0.8630
H -0.1927 -1.0826 2.6088
C -0.4611 0.8164 1.6443
C -0.8751 -0.8024 -0.5886
H 1.2995 3.6280 2.3536
C 0.1465 -0.0578 2.5460
H 1.6498 -0.2910 4.0551
C -3.6689 -1.7200 -3.5147
C 0.2981 -0.0585 -1.1176
C 1.1805 0.3908 3.3601

### NS(=O)(=O)/C(F)=C\[C@@H](Sc1ccccc1)c1cccnn1, C13H12FN3O2S2

Harmonic vibrations (cm^-1): 15, 23, 40, 47, 68, 69, 92, 134, 137, 186, 211, 220, 247, 259, 288, 333, 353, 370, 383, 396, 408, 434, 460, 480, 494, 499, 518, 582, 591, 622, 638, 652, 688, 705, 714, 754, 761, 773, 804, 830, 849, 859, 908, 917, 935, 968, 992, 1009, 1016, 1019, 1044, 1046, 1071, 1097, 1108, 1118, 1124, 1144, 1165, 1174, 1175, 1191, 1200, 1205, 1266, 1275, 1294, 1306, 1337, 1351, 1416, 1439, 1469, 1474, 1515, 1601, 1611, 1623, 1624, 1632, 1704, 3144, 3160, 3180, 3182, 3192, 3197, 3201, 3209, 3211, 3220, 3359, 3608
Zero-point energy: 631 kJ/mol
Entropy at 298.15 K (vibrations below 60 cm^-1 counted as 60): 592.6 J/(mol K)
Rotational constants (GHz): 0.393, 0.187, 0.159

33
NS(=O)(=O)/C(F)=C\[C@@H](Sc1ccccc1)c1cccnn1
C 1.6048 3.3267 -0.0316
N 1.4350 -2.8030 0.0649
C -0.1004 -1.1132 0.4645
H -0.6837 -3.2790 -3.4936
C 1.6946 -2.8520 1.3676
C 1.0691 -2.0322 2.3031
N 0.5367 -1.9286 -0.3791
H -0.6053 0.2222 -1.0949
H 2.9311 4.2999 1.3488
H 0.1899 -2.3166 -2.3810
S -1.4519 -1.2080 -3.3607
H 2.4358 -3.5826 1.6580
C 2.0449 3.6918 1.2379
S -1.7204 1.1644 0.7933
H -0.3418 2.1476 3.0888
C 0.1389 -1.1296 1.8380
C 0.2046 2.4845 2.2182
H 2.1446 3.6552 -0.9082
C 0.4598 2.5555 -0.1825
C -1.0999 -0.2029 -0.2282
H -0.3929 -0.4526 2.4894
O -2.2659 -1.4790 -4.4909
F -3.5311 -2.2354 -2.1831
C 1.3392 3.2773 2.3606
C -2.2830 -1.0047 -0.6807
O -0.7905 0.0408 -3.1818
N -0.3263 -2.3630 -3.2630
H 1.3128 -2.1090 3.3524
C -0.2374 2.1226 0.9470
H 1.6745 3.5594 3.3487
C -2.4884 -1.4417 -1.9196
H 0.1053 2.2987 -1.1719
H -3.0030 -1.3137 0.0697

### O=C(N[C@@H]1CCCNC1)[C@@H]1C[C@@H]2CCC[C@@H]21, C13H22N2O

Harmonic vibrations (cm^-1): 23, 40, 58, 72, 100, 142, 196, 232, 240, 246, 299, 351, 352, 362, 384, 422, 455, 457, 493, 558, 591, 610, 650, 737, 762, 771, 808, 826, 840, 862, 875, 886, 890, 899, 916, 948, 965, 973, 978, 997, 1006, 1037, 1051, 1058, 1073, 1087, 1123, 1132, 1146, 1158, 1167, 1175, 1177, 1195, 1208, 1225, 1238, 1255, 1262, 1275, 1285, 1302, 1321, 1322, 1325, 1333, 1344, 1348, 1357, 1360, 1381, 1384, 1388, 1394, 1417, 1480, 1487, 1487, 1490, 1491, 1496, 1500, 1506, 1517, 1541, 1731, 3001, 3011, 3021, 3026, 3032, 3037, 3055, 3060, 3062, 3072, 3076, 3080, 3083, 3088, 3089, 3092, 3098, 3103, 3113, 3133, 3516, 3630
Zero-point energy: 902 kJ/mol
Entropy at 298.15 K (vibrations below 60 cm^-1 counted as 60): 506.6 J/(mol K)
Rotational constants (GHz): 1.352, 0.256, 0.238

38
O=C(N[C@@H]1CCCNC1)[C@@H]1C[C@@H]2CCC[C@@H]21
C 4.1878 -1.5032 -0.3834
H 4.7874 -2.4112 -0.4693
C 2.7269 -1.7970 -0.7087
N 0.4858 -0.8375 -0.7617
H 4.0212 -1.6753 1.7530
H 4.5822 -0.7858 -1.1086
H -1.8935 -1.3046 -1.5943
H 2.1855 0.2214 -1.2150
C -3.7570 0.5258 -0.4628
H 1.5132 0.9201 1.0292
N 3.4783 0.2543 1.2480
H -2.4393 1.6625 -1.8367
H 3.8217 1.0321 0.6979
H -4.6596 1.6282 1.1543
H -2.5454 0.2753 2.2852
H 2.6153 -2.1587 -1.7318
H -4.6916 -0.0020 -0.6412
H -1.8521 2.4350 0.2593
H -2.8935 -1.3036 0.5826
H 5.3495 -0.6503 1.2341
O -0.0714 1.3036 -1.2125
C -2.5363 2.0032 0.9902
H -1.0036 0.4989 1.4694
C -3.9198 1.7930 0.3671
C -2.6307 -0.3100 0.2246
H 0.1410 -1.7649 -0.5836
C 4.3151 -0.9177 1.0204
C -2.0840 0.5817 1.3439
H 1.6917 -0.7315 1.6265
C 2.0851 0.0006 0.9128
H -2.5592 2.6610 1.8580
C -1.8461 -0.3195 -1.1290
C 1.8830 -0.5492 -0.5024
C -2.8671 0.6679 -1.7220
H -4.2518 2.6415 -0.2321
H 2.3613 -2.5857 -0.0404
C -0.4112 0.1403 -1.0579
H -3.3186 0.3614 -2.6627

### O=C(N[C@@H]1CCCNC1)[C@@H]1C[C@@H]2CCC[C@H]21, C13H22N2O

Harmonic vibrations (cm^-1): 13, 34, 57, 62, 112, 132, 154, 212, 216, 252, 284, 312, 349, 377, 390, 438, 448, 454, 481, 492, 582, 600, 640, 735, 746, 769, 775, 831, 845, 868, 871, 889, 892, 902, 935, 956, 976, 980, 997, 1007, 1016, 1041, 1061, 1072, 1089, 1125, 1132, 1136, 1161, 1166, 1178, 1181, 1187, 1200, 1217, 1227, 1236, 1247, 1251, 1267, 1277, 1298, 1302, 1305, 1315, 1320, 1322, 1340, 1374, 1382, 1384, 1401, 1412, 1428, 1439, 1484, 1489, 1489, 1495, 1496, 1502, 1504, 1514, 1517, 1545, 1734, 2919, 2928, 2996, 3000, 3027, 3045, 3051, 3056, 3060, 3068, 3073, 3073, 3086, 3087, 3096, 3097, 3104, 3108, 3123, 3141, 3549, 3642
Zero-point energy: 901 kJ/mol
Entropy at 298.15 K (vibrations below 60 cm^-1 counted as 60): 513.5 J/(mol K)
Rotational constants (GHz): 1.582, 0.201, 0.192

38
O=C(N[C@@H]1CCCNC1)[C@@H]1C[C@@H]2CCC[C@H]21
H 0.6931 -2.3759 -1.2051
H -0.2555 0.8465 1.4837
C -0.0264 -4.8640 -0.5278
H 0.7921 2.5719 -0.6258
H 1.0529 -3.5649 1.5308
H 2.8105 -1.8158 1.5336
C 1.4283 -3.3249 0.5288
C 0.6942 0.0187 -0.1195
H -1.1778 1.6675 -1.7135
H -1.9109 5.6644 -0.8587
C -1.7272 4.6947 -0.3975
O 1.1163 0.1588 -1.2568
H -0.6957 5.4797 1.3231
H -2.1780 2.0629 -0.2967
N 0.1213 1.0374 0.5726
H -1.5696 -3.3294 -0.9761
N -1.4706 3.7181 -1.4467
H -0.1928 -5.1745 -1.5577
C -0.0766 2.3523 -0.0046
C 1.5059 -4.6087 -0.2717
H 2.7440 -1.7306 -0.2534
C -0.2065 3.3887 1.1017
H -1.3061 -3.5999 0.7500
C 0.3427 -2.5580 -0.1837
C -0.8131 -3.5339 -0.2208
H 0.3442 -1.2588 1.6038
H -2.2132 3.7286 -2.1310
H 2.0278 -4.4454 -1.2148
C 2.1963 -1.9850 0.6527
H 1.9730 -5.4504 0.2369
H 0.3386 5.1182 -0.0587
C 0.7866 -1.2982 0.6065
H 0.7064 3.4124 1.6986
C -1.3107 2.3797 -0.9008
H -0.3870 -5.6699 0.1095
H -2.6147 4.4335 0.2020
H -1.0254 3.0898 1.7670
C -0.5164 4.7644 0.5197